## Calculated electron affinities of radicals (isolated molecules, 298.15 K, from a machine-learned potential, ±0.5 kcal/mol)

radical: anion | electron affinity (kcal/mol)
[CH2]C(=O)OCOCC=O: [CH2-]C(=O)OCOCC=O | 51.8
CC(=O)OCO[CH]C=O: CC(=O)OCO[CH-]C=O | 42.0
[CH2]C(=O)OCOCCN: [CH2-]C(=O)OCOCCN | 48.8
CC(=O)OCOCC[NH]: CC(=O)OCOCC[NH-] | 24.8
[CH2]C(=O)OCOCCO: [CH2-]C(=O)OCOCCO | 51.1
CC(=O)OCOCC[O]: CC(=O)OCOCC[O-] | 53.1
[CH2]C(=O)OCOCN: [CH2-]C(=O)OCOCN | 51.0
[CH2]C(=O)OCOCN(C)C: [CH2-]C(=O)OCOCN(C)C | 47.1
[CH2]C(=O)OCOCOC(C)=O: [CH2-]C(=O)OCOCOC(C)=O | 52.7
[CH2]C(=O)OCOCS: [CH2-]C(=O)OCOCS | 53.0
CC(=O)OCOC[S]: CC(=O)OCOC[S-] | 57.3
[CH2]C(=O)OCOC[N+](=O)[O-]: [CH2-]C(=O)OCOC[N+](=O)[O-] | 56.7